Calculated reaction energies (isolated molecules, 298.15 K, from a machine-learned potential, ±0.8 kcal/mol):

reaction,type,reaction enthalpy (kcal/mol),Gibbs energy of reaction (kcal/mol)
CSc1ccc2nc(CO)[nH]c2c1 → CSc1ccc2nc(C=O)[nH]c2c1 + [H][H],reverse of the hydrogenation of the C=O bond,15.9,7.6
O=Cc1nc2ccc(SCCl)cc2[nH]1 + Cl → CSc1ccc2nc(C=O)[nH]c2c1 + ClCl,reverse of the chlorination of a saturated carbon,27.4,26.4
CSc1ccc2nc(CN)[nH]c2c1Cl + Cl → CSc1ccc2nc(CN)[nH]c2c1 + ClCl,reverse of the chlorination of the aromatic ring,29.1,28.6
CN + CSc1ccc2nc(C)[nH]c2c1 → CSc1ccc2nc(CN)[nH]c2c1 + C,reverse of the exchange of groups with methane,-5.8,-3.0
CSc1ccc2nc(C(O)Cl)[nH]c2c1 + Cl → CSc1ccc2nc(CO)[nH]c2c1 + ClCl,reverse of the chlorination of a saturated carbon,32.7,31.6
CSc1ccc2nc(C=O)[nH]c2c1 + [H][H] → CSc1ccc2nc(CO)[nH]c2c1,reverse of the loss of hydrogen from the alcohol,-15.9,-7.6